Tautomers (calculated, gas phase, 298.15 K, from a machine-learned potential, ±0.4 kcal/mol):

| tautomer A | tautomer B | ΔH (A to B) (kcal/mol) | ΔG (A to B) (kcal/mol) | B at equilibrium (%) |
| --- | --- | --- | --- | --- |
| CS(=O)CC(S)CC=O | CS(=O)CC(S)C=CO | 4.5 | 5.2 | <1 |